Electron affinities of radicals, calculated (isolated molecules, 298.15 K, from a machine-learned potential, ±0.02 eV)

| radical | anion | electron affinity (eV) |
| --- | --- | --- |
| [C]#Cc1nc2ccc(O)cc2[nH]1 | [C-]#Cc1nc2ccc(O)cc2[nH]1 | 3.502 |
| C#Cc1nc2ccc([O])cc2[nH]1 | C#Cc1nc2ccc([O-])cc2[nH]1 | 2.407 |
| C#CC1=Nc2ccc(O)cc2[N]1 | C#Cc1nc2ccc(O)cc2[n-]1 | 3.160 |
| [C]#Cc1nc2ccc(OC)cc2[nH]1 | [C-]#Cc1nc2ccc(OC)cc2[nH]1 | 3.426 |
| C#CC1=Nc2ccc(OC)cc2[N]1 | C#Cc1nc2ccc(OC)cc2[n-]1 | 3.097 |
| [C]#Cc1nc2ccc(S(C)(=O)=O)cc2[nH]1 | [C-]#Cc1nc2ccc(S(C)(=O)=O)cc2[nH]1 | 4.061 |
| C#Cc1nc2ccc(S([CH2])(=O)=O)cc2[nH]1 | C#Cc1nc2ccc(S([CH2-])(=O)=O)cc2[nH]1 | 2.471 |
| C#CC1=Nc2ccc(S(C)(=O)=O)cc2[N]1 | C#Cc1nc2ccc(S(C)(=O)=O)cc2[n-]1 | 3.997 |
| [C]#Cc1nc2ccc(S)cc2[nH]1 | [C-]#Cc1nc2ccc(S)cc2[nH]1 | 3.690 |
| C#Cc1nc2ccc([S])cc2[nH]1 | C#Cc1nc2ccc([S-])cc2[nH]1 | 2.490 |
| C#CC1=Nc2ccc(S)cc2[N]1 | C#Cc1nc2ccc(S)cc2[n-]1 | 3.387 |
| [C]#Cc1nc2ccc(SC)cc2[nH]1 | [C-]#Cc1nc2ccc(SC)cc2[nH]1 | 3.646 |
| C#CC1=Nc2ccc(SC)cc2[N]1 | C#Cc1nc2ccc(SC)cc2[n-]1 | 3.325 |
| [C]#Cc1nc2ccccc2[nH]1 | [C-]#Cc1nc2ccccc2[nH]1 | 3.620 |
| C#CC1=Nc2ccccc2[N]1 | C#Cc1nc2ccccc2[n-]1 | 3.376 |
| C=Cc1ccc2c(c1)[N]C(c1ccccc1)=N2 | C=Cc1ccc2nc(-c3ccccc3)[n-]c2c1 | 3.201 |
| C=Cc1ccc2c(c1)[N]C(Br)=N2 | C=Cc1ccc2nc(Br)[n-]c2c1 | 3.461 |
| C=Cc1ccc2c(c1)[N]C(C#N)=N2 | C=Cc1ccc2nc(C#N)[n-]c2c1 | 3.817 |
| C=Cc1ccc2nc(C([O])=O)[nH]c2c1 | C=Cc1ccc2nc(C(=O)[O-])[nH]c2c1 | 4.166 |
| C=Cc1ccc2c(c1)[N]C(C(=O)O)=N2 | C=Cc1ccc2nc(C(=O)O)[n-]c2c1 | 3.872 |
| C=Cc1ccc2c(c1)[N]C(C(=O)OC)=N2 | C=Cc1ccc2nc(C(=O)OC)[n-]c2c1 | 3.508 |
| C=Cc1ccc2c(c1)[N]C(C(C)(C)C)=N2 | C=Cc1ccc2nc(C(C)(C)C)[n-]c2c1 | 3.090 |